Calculated bond strengths of O=C(O)Cc1ccc(C(F)(F)F)cc1 (isolated molecules, 298.15 K, ±2 kJ/mol)

| bond | radicals formed | bond dissociation enthalpy (kJ/mol) |
| --- | --- | --- |
| C-F | O=C(O)Cc1ccc([C](F)F)cc1 + [F] | 499 |
| C-H | O=C(O)Cc1c[c]c(C(F)(F)F)cc1 + [H] | 478 |
| C-H | O=C(O)Cc1[c]cc(C(F)(F)F)cc1 + [H] | 474 |
| C-C | O=C(O)Cc1cc[c]cc1 + F[C](F)F | 463 |
| O-H | [O]C(=O)Cc1ccc(C(F)(F)F)cc1 + [H] | 459 |
| C-O | O=[C]Cc1ccc(C(F)(F)F)cc1 + [OH] | 456 |
| C-C | [CH2]C(=O)O + FC(F)(F)c1cc[c]cc1 | 411 |
| C-H | O=C(O)[CH]c1ccc(C(F)(F)F)cc1 + [H] | 354 |
| C-C | O=[C]O + [CH2]c1ccc(C(F)(F)F)cc1 | 331 |